Computed effects of one substituent (isolated molecules, 298.15 K, ±0.5 kcal/mol)

Bond dissociation enthalpy

substituent: molecule; product; bond dissociation enthalpy (kcal/mol)
chloromethyl: O=CCC#CCCl; [CH2]C=O + [C]#CCCl; 117.2
aminomethyl: NCC#CCC=O; [C]#CCN + [CH2]C=O; 115.8
cyanomethyl: N#CCC#CCC=O; [C]#CCC#N + [CH2]C=O; 117.3
carboxymethyl: O=CCC#CCC(=O)O; [CH2]C=O + [C]#CCC(=O)O; 117.7
2-oxopropyl: CC(=O)CC#CCC=O; [C]#CCC(C)=O + [CH2]C=O; 116.6
2-furyl: O=CCC#Cc1ccco1; [CH2]C=O + [C]#Cc1ccco1; 108.8
H: C#CCC=O; [C]#C + [CH2]C=O; 116.5
methyl: CC#CCC=O; [C]#CC + [CH2]C=O; 116.2

Deprotonation enthalpy

substituent: molecule; product; deprotonation enthalpy (kcal/mol)
H: CC(=O)OC(C)C(C)C; [CH2-]C(=O)OC(C)C(C)C; 371.5
isopropyl: CC(=O)OC(CC(C)C)C(C)C; [CH2-]C(=O)OC(CC(C)C)C(C)C; 368.4
phenoxy: CC(=O)OC(COc1ccccc1)C(C)C; [CH2-]C(=O)OC(COc1ccccc1)C(C)C; 362.3
silyl: CC(=O)OC(C[SiH3])C(C)C; [CH2-]C(=O)OC(C[SiH3])C(C)C; 367.3
methyl: CCC(OC(C)=O)C(C)C; [CH2-]C(=O)OC(CC)C(C)C; 370.1
isopropenyl: C=C(C)CC(OC(C)=O)C(C)C; C=C(C)CC(OC([CH2-])=O)C(C)C; 368.7

Diels-Alder reaction with 1,3-butadiene with C=CC=C

substituent: molecule; product; reaction enthalpy (kcal/mol)
propynyl: C=CC(C=O)OC(=O)CC#CC; CC#CCC(=O)OC(C=O)C1CC=CCC1; -40.8
4-aminophenyl: C=CC(C=O)OC(=O)Cc1ccc(N)cc1; Nc1ccc(CC(=O)OC(C=O)C2CC=CCC2)cc1; -42.2
H: C=CC(C=O)OC(C)=O; CC(=O)OC(C=O)C1CC=CCC1; -41.2
propargyl: C#CCCC(=O)OC(C=C)C=O; C#CCCC(=O)OC(C=O)C1CC=CCC1; -41.6
2-hydroxyethyl: C=CC(C=O)OC(=O)CCCO; O=CC(OC(=O)CCCO)C1CC=CCC1; -40.2
hydroxymethyl: C=CC(C=O)OC(=O)CCO; O=CC(OC(=O)CCO)C1CC=CCC1; -41.3